## Bond lengths and angles of O=C[C@@H]1CC[C@H](c2ccc([N+](=O)[O-])cc2)C1 (calculated, gas phase, atoms numbered as in the SMILES, hydrogens last)

bond: length (Å)
O1=C2: 1.208
C2-C3: 1.508
C3-C4: 1.544
C4-C5: 1.524
C5-C6: 1.537
C6-C7: 1.504
C7:C8: 1.394
C8:C9: 1.390
C9:C10: 1.384
C10-N11: 1.467
N11=O12: 1.223
N11-O13: 1.222
C10:C14: 1.388
C14:C15: 1.386
C6-C16: 1.552
C16-C3: 1.535
C15:C7: 1.400
C2-H17: 1.106
C3-H18: 1.092
C4-H19: 1.091
C4-H20: 1.091
C5-H21: 1.089
C5-H22: 1.092
C6-H23: 1.092
C8-H24: 1.082
C9-H25: 1.078
C14-H26: 1.078
C15-H27: 1.083
C16-H28: 1.088
C16-H29: 1.088

angle: value (degrees)
O1-C2-C3: 125.2
C2-C3-C4: 107.2
C2-C3-C16: 113.0
C4-C3-C16: 105.0
C3-C4-C5: 102.5
C4-C5-C6: 103.3
C5-C6-C7: 113.6
C5-C6-C16: 104.4
C7-C6-C16: 114.5
C6-C7-C8: 120.7
C6-C7-C15: 120.5
C8-C7-C15: 118.8
C7-C8-C9: 121.2
C8-C9-C10: 118.3